# Calculated isomers (isolated molecules, 298.15 K)

## C6H8O (±0.3 kcal/mol)

| isomer | relative enthalpy (kcal/mol) |
| --- | --- |
| CC=C=C[C@@H]1CO1 | 31.1 |
| C#CC/C=C/CO | 23.9 |
| C#C[C@@H]1CC[C@@H]1O | 23.1 |
| C#CC/C=C(/C)O | 14.3 |
| CC#CCCC=O | 7.3 |
| C#CCC(=O)CC | 5.6 |
| C=C[C@@H]1C=COC1 | 1.1 |
| C=CCC(C)=C=O | 0.0 |

## C16H19N3O (±0.9 kcal/mol)

| isomer | relative enthalpy (kcal/mol) |
| --- | --- |
| C=Cc1ccc2cc(OCC3CCNCC3)ncc2n1 | 38.2 |
| c1cc(N[C@@H]2CNCOC2)c2c3c(ncc2c1)CCC3 | 29.9 |
| CN(C)c1ncc(C(=O)c2ccc3c(c2)CCCC3)[nH]1 | 15.1 |
| CC(=O)Nc1cccc2ccc3c(c12)N[C@@H](CN)CC3 | 0.0 |

## C5H5N3O2S (±0.5 kcal/mol)

| isomer | relative enthalpy (kcal/mol) |
| --- | --- |
| O=[N+]([O-])[C@@H]1CCc2nsnc21 | 97.2 |
| CS(=O)(=O)c1c[nH]c(C#N)n1 | 51.4 |
| NC(=O)c1csc(C(N)=O)n1 | 0.0 |

## C6H11NO2 (±0.19 kcal/mol)

| isomer | relative enthalpy (kcal/mol) |
| --- | --- |
| N[C@@H]1CCC[C@@H](C=O)O1 | 1.2 |
| N[C@@H]1CCC[C@H](C=O)O1 | 0.0 |

## C8H15NO2 (±0.2 kcal/mol)

| isomer | relative enthalpy (kcal/mol) |
| --- | --- |
| CC[C@@H]1C[C@@H](NC(C)=O)CO1 | 0.1 |
| CC[C@@H]1C[C@H](NC(C)=O)CO1 | 0.0 |

## C11H15BrF2N4O (±0.3 kcal/mol)

| isomer | relative enthalpy (kcal/mol) |
| --- | --- |
| NC(=O)c1cnc(NC[C@@H]2CC[C@@H](C(F)F)[C@H]2Br)[nH]1 | 2.1 |
| NC(=O)c1cnc(NC[C@@H]2CC[C@@H](C(F)F)[C@@H]2Br)[nH]1 | 1.2 |
| NC(=O)c1cnc(NC[C@@H]2CC[C@H](C(F)F)[C@@H]2Br)[nH]1 | 1.1 |
| NC(=O)c1cnc(NC[C@@H]2CC[C@H](C(F)F)[C@H]2Br)[nH]1 | 0.0 |

## C13H16O3 (±0.3 kcal/mol)

| isomer | relative enthalpy (kcal/mol) |
| --- | --- |
| O=C(OO)[C@@H]1CCC[C@@H](c2ccccc2)C1 | 1.0 |
| O=C(OO)[C@@H]1CCC[C@H](c2ccccc2)C1 | 0.0 |

## C5H10O3S (±0.19 kcal/mol)

| isomer | relative enthalpy (kcal/mol) |
| --- | --- |
| CO/C=C\OC[S@@](C)=O | 0.5 |
| CO/C=C/OC[S@@](C)=O | 0.0 |